## Reaction enthalpies from bond strengths (calculated, isolated molecules, 298.15 K, bond dissociation enthalpies in kcal/mol, ±0.5 kcal/mol)

CC(=O)NCCCCCF + hydrogen, [H][H] -> CCCCCNC(C)=O + hydrogen fluoride, F
Broken: C-F in CC(=O)NCCCCCF 113.2, H-H in hydrogen, [H][H] 104.1
Formed: C-H in CCCCCNC(C)=O 101.2, F-H in hydrogen fluoride, F 136.3
ΔH = 217.3 - 237.5 = -20.2 kcal/mol